# Vibrations (computed, isolated molecules, harmonic)

## CC[C@H](C)[C@@]1(C)O[C@H]2CCCS[C@@]2(NC(C)=O)O1, C13H23NO3S

Frequencies (harmonic, cm-1): 40, 49, 66, 67, 80, 99, 106, 119, 153, 173, 209, 219, 235, 251, 253, 266, 284, 293, 340, 350, 363, 382, 394, 420, 433, 448, 480, 526, 554, 583, 610, 624, 660, 678, 698, 746, 789, 817, 845, 863, 881, 928, 937, 950, 974, 978, 990, 1002, 1014, 1028, 1051, 1058, 1060, 1070, 1086, 1096, 1124, 1145, 1160, 1169, 1199, 1206, 1216, 1220, 1282, 1296, 1301, 1306, 1323, 1340, 1359, 1371, 1385, 1392, 1399, 1403, 1409, 1417, 1420, 1421, 1469, 1475, 1482, 1489, 1493, 1494, 1498, 1502, 1504, 1509, 1516, 1523, 1526, 1744, 3019, 3020, 3036, 3038, 3038, 3046, 3052, 3054, 3060, 3062, 3083, 3086, 3108, 3119, 3119, 3126, 3127, 3131, 3131, 3145, 3147, 3163, 3626
Zero-point energy: 222.6 kcal/mol
Entropy at 298.15 K (vibrations below 60 cm^-1 counted as 60): 593.0 J/(mol K)
Rotational constants (GHz): 0.684, 0.268, 0.236

## CC(=O)NC#CNN(C)c1cc(CO)sn1, C9H12N4O2S

Frequencies (harmonic, cm-1): 29, 32, 43, 57, 73, 81, 109, 119, 146, 161, 204, 236, 258, 305, 321, 352, 380, 388, 420, 439, 454, 496, 508, 520, 566, 572, 610, 616, 630, 676, 719, 790, 834, 851, 880, 919, 959, 1003, 1024, 1032, 1058, 1075, 1136, 1154, 1170, 1228, 1245, 1255, 1258, 1363, 1398, 1408, 1434, 1450, 1458, 1468, 1473, 1478, 1494, 1497, 1505, 1513, 1522, 1599, 1778, 2321, 3010, 3020, 3060, 3083, 3127, 3139, 3163, 3174, 3250, 3601, 3629, 3750
Zero-point energy: 135.2 kcal/mol
Entropy at 298.15 K (vibrations below 60 cm^-1 counted as 60): 558.0 J/(mol K)
Rotational constants (GHz): 0.545, 0.404, 0.278

## CS(=O)(=O)c1nc(C(F)(F)F)cs1, C5H4F3NO2S2

Frequencies (harmonic, cm-1): 26, 38, 91, 94, 151, 188, 207, 250, 284, 300, 349, 368, 375, 448, 489, 534, 545, 591, 595, 676, 723, 747, 777, 811, 868, 926, 980, 982, 1094, 1113, 1194, 1207, 1215, 1267, 1354, 1382, 1394, 1455, 1462, 1481, 1569, 3063, 3170, 3184, 3265
Zero-point energy: 61.9 kcal/mol
Entropy at 298.15 K (vibrations below 60 cm^-1 counted as 60): 464.8 J/(mol K)
Rotational constants (GHz): 1.293, 0.364, 0.319

## CC(C)(C)CC(=O)SCC(=O)O, C8H14O3S

Frequencies (harmonic, cm-1): 28, 35, 56, 83, 92, 177, 205, 225, 246, 261, 288, 296, 313, 356, 395, 403, 422, 440, 483, 527, 592, 628, 647, 726, 777, 798, 887, 905, 923, 934, 955, 958, 968, 1042, 1060, 1094, 1150, 1198, 1206, 1242, 1274, 1280, 1316, 1345, 1383, 1404, 1412, 1430, 1437, 1475, 1487, 1491, 1493, 1512, 1517, 1524, 1744, 1829, 3023, 3025, 3031, 3037, 3082, 3092, 3097, 3100, 3102, 3107, 3115, 3130, 3142, 3771
Zero-point energy: 134.7 kcal/mol
Entropy at 298.15 K (vibrations below 60 cm^-1 counted as 60): 491.2 J/(mol K)
Rotational constants (GHz): 1.502, 0.471, 0.437

## COc1cnccc1S, C6H7NOS

Frequencies (harmonic, cm-1): 90, 147, 205, 209, 245, 294, 302, 406, 448, 494, 578, 597, 704, 745, 818, 838, 910, 932, 976, 1062, 1099, 1128, 1183, 1202, 1233, 1267, 1292, 1333, 1447, 1483, 1507, 1516, 1525, 1605, 1618, 2728, 3030, 3103, 3164, 3179, 3196, 3199
Zero-point energy: 75.8 kcal/mol
Entropy at 298.15 K (vibrations below 60 cm^-1 counted as 60): 378.6 J/(mol K)
Rotational constants (GHz): 1.623, 1.547, 0.796

## O=C(O)c1ccc(Oc2ccccc2)c(NCC2CC2)c1, C17H17NO3

Frequencies (harmonic, cm-1): 21, 25, 42, 43, 52, 60, 75, 130, 148, 181, 188, 234, 258, 271, 298, 338, 388, 408, 418, 431, 463, 503, 513, 523, 550, 579, 595, 605, 622, 631, 644, 702, 724, 752, 764, 772, 776, 801, 812, 838, 846, 857, 865, 898, 908, 915, 943, 968, 970, 981, 999, 1016, 1024, 1044, 1051, 1077, 1091, 1100, 1105, 1133, 1139, 1170, 1184, 1188, 1198, 1202, 1217, 1226, 1252, 1281, 1300, 1318, 1324, 1348, 1355, 1361, 1394, 1429, 1469, 1472, 1490, 1497, 1503, 1518, 1526, 1564, 1637, 1640, 1644, 1659, 1797, 3048, 3091, 3138, 3144, 3162, 3184, 3191, 3203, 3203, 3207, 3213, 3225, 3226, 3226, 3239, 3601, 3779
Zero-point energy: 193.5 kcal/mol
Entropy at 298.15 K (vibrations below 60 cm^-1 counted as 60): 586.4 J/(mol K)
Rotational constants (GHz): 0.461, 0.212, 0.166